Bond dissociation enthalpy by substituent, calculated (isolated molecules, 298.15 K, ±0.6 kcal/mol)

| substituent | molecule | product | bond dissociation enthalpy (kcal/mol) |
| --- | --- | --- | --- |
| 4-(trifluoromethyl)phenyl | C#CCCC(Br)c1ccc(C(F)(F)F)cc1 | C#CCC[CH]c1ccc(C(F)(F)F)cc1 + [Br] | 59.8 |
| 2-furyl | C#CCCC(Br)c1ccco1 | C#CCC[CH]c1ccco1 + [Br] | 56.0 |
| phenyl | C#CCCC(Br)c1ccccc1 | C#CCC[CH]c1ccccc1 + [Br] | 60.1 |
| methylthio | C#CCCC(Br)SC | C#CCC[CH]SC + [Br] | 64.6 |
| difluoromethyl | C#CCCC(Br)C(F)F | C#CCC[CH]C(F)F + [Br] | 70.5 |
| H | C#CCCCBr | C#CCC[CH2] + [Br] | 71.8 |
| methyl | C#CCCC(C)Br | C#CCC[CH]C + [Br] | 72.0 |
| fluoromethyl | C#CCCC(Br)CF | C#CCC[CH]CF + [Br] | 71.7 |
| propargyl | C#CCCC(Br)CC#C | C#CC[CH]CCC#C + [Br] | 72.2 |